Computed reaction thermochemistry (gas phase, 298.15 K, machine-learned potential, ±3 kJ/mol)

reaction                                                                              ΔH (kJ/mol)
O=C(O)C1CCN(Cl)CC1 + methanol, CO = COC(=O)C1CCN(Cl)CC1 + water, O                    -21
O=C(O)C1CCN(Cl)CC1 + methylamine, CN = CNC(=O)C1CCN(Cl)CC1 + water, O                 -27
O=C(O)C1CCN(Cl)CC1 + chlorine, ClCl = O=C(O)C1CCN(Cl)C(Cl)C1 + hydrogen chloride, Cl  -132
O=C(O)C1CCN(Cl)CC1 + methane, C = CC1CCN(Cl)CC1 + formic acid, O=CO                   40